**Electron affinities of radicals (calculated, gas phase, 298.15 K, machine-learned potential, ±0.02 eV)**

radical,anion,electron affinity (eV)
[CH2]S(=O)(=O)CCOC,[CH2-]S(=O)(=O)CCOC,2.219
COC[CH]S(C)(=O)=O,COC[CH-]S(C)(=O)=O,2.370